## Computed tautomeric equilibria (gas phase, 298.15 K, ±2 kJ/mol)

tautomer A,tautomer B,ΔH (A to B) (kJ/mol),ΔG (A to B) (kJ/mol),B at equilibrium (%)
CC(C)C=C(O)OCS(C)(=O)=O,CC(C)CC(=O)OCS(C)(=O)=O,-100,-100,>99
CC(C)C=C(O)OC[N+](=O)[O-],CC(C)CC(=O)OC[N+](=O)[O-],-112,-110,>99
CC(C)C=C(O)OC=[N+]([O-])O,CC(C)CC(=O)OC[N+](=O)[O-],-170,-170,>99
CC(C)CC(=O)OC=[N+]([O-])O,CC(C)CC(=O)OC[N+](=O)[O-],-71,-68,>99
CC(C)C=C(O)OCc1ccccc1,CC(C)CC(=O)OCc1ccccc1,-111,-110,>99
CC(C)COC(=O)C=C(O)OO,CC(C)COC(=O)CC(=O)OO,-54,-56,>99
CC(C)COC(O)=CC(=O)OO,CC(C)COC(=O)CC(=O)OO,-37,-41,>99
CC(C)COC(O)=CC(F)(F)F,CC(C)COC(=O)CC(F)(F)F,-97,-98,>99
CC(C)COC(=O)C=C(N)O,CC(C)COC(=O)CC(N)=O,-30,-34,>99
CC(C)COC(=O)CC(=N)O,CC(C)COC(=O)CC(N)=O,-55,-55,>99
CC(C)COC(O)=CC(=N)O,CC(C)COC(=O)CC(N)=O,-100,-105,>99